Bond dissociation enthalpy by substituent, computed (gas phase, 298.15 K, machine-learned potential, ±2 kJ/mol)

substituent: molecule, product, bond dissociation enthalpy (kJ/mol)
dimethylamino: CN(C)N1CCOC(F)C1, CN(C)N1[CH]COC(F)C1 + [H], 384.8
isopropyl: CC(C)N1CCOC(F)C1, CC(C)N1[CH]COC(F)C1 + [H], 384.9
vinyl: C=CN1CCOC(F)C1, C=CN1[CH]COC(F)C1 + [H], 385.7
phenyl: FC1CN(c2ccccc2)CCO1, FC1CN(c2ccccc2)[CH]CO1 + [H], 388.3
carbamoyl: NC(=O)N1CCOC(F)C1, NC(=O)N1[CH]COC(F)C1 + [H], 389.1
H: FC1CNCCO1, FC1CN[CH]CO1 + [H], 389.3
aminomethyl: NCN1CCOC(F)C1, NCN1[CH]COC(F)C1 + [H], 389.5
cyclopropyl: FC1CN(C2CC2)CCO1, FC1CN(C2CC2)[CH]CO1 + [H], 391.2
benzyl: FC1CN(Cc2ccccc2)CCO1, FC1CN(Cc2ccccc2)[CH]CO1 + [H], 391.7
amino: NN1CCOC(F)C1, NN1[CH]COC(F)C1 + [H], 392.3
methylthio: CSN1CCOC(F)C1, CSN1[CH]COC(F)C1 + [H], 393.1
acetyl: CC(=O)N1CCOC(F)C1, CC(=O)N1[CH]COC(F)C1 + [H], 394.2
methoxycarbonyl: COC(=O)N1CCOC(F)C1, COC(=O)N1[CH]COC(F)C1 + [H], 394.5
nitro: O=[N+]([O-])N1CCOC(F)C1, O=[N+]([O-])N1[CH]COC(F)C1 + [H], 395.1
ethynyl: C#CN1CCOC(F)C1, C#CN1[CH]COC(F)C1 + [H], 395.2
hydroxymethyl: OCN1CCOC(F)C1, OCN1[CH]COC(F)C1 + [H], 395.5
acetamido: CC(=O)NN1CCOC(F)C1, CC(=O)NN1[CH]COC(F)C1 + [H], 396.3
mercapto: FC1CN(S)CCO1, FC1CN(S)[CH]CO1 + [H], 396.4
carboxy: O=C(O)N1CCOC(F)C1, O=C(O)N1[CH]COC(F)C1 + [H], 396.6
formyl: O=CN1CCOC(F)C1, O=CN1[CH]COC(F)C1 + [H], 398.0
methylsulfonyl: CS(=O)(=O)N1CCOC(F)C1, CS(=O)(=O)N1[CH]COC(F)C1 + [H], 398.5
cyano: N#CN1CCOC(F)C1, N#CN1[CH]COC(F)C1 + [H], 398.7
methoxy: CON1CCOC(F)C1, CON1[CH]COC(F)C1 + [H], 402.3
trifluoromethyl: FC1CN(C(F)(F)F)CCO1, FC1CN(C(F)(F)F)[CH]CO1 + [H], 404.6
acetoxy: CC(=O)ON1CCOC(F)C1, CC(=O)ON1[CH]COC(F)C1 + [H], 406.7

methylthio: CSCNc1cccc(C(N)=O)c1, CSCNc1[c]c(C(N)=O)ccc1 + [H], 460.8
carbamoyl: NC(=O)CNc1cccc(C(N)=O)c1, NC(=O)CNc1[c]c(C(N)=O)ccc1 + [H], 461.1
acetoxy: CC(=O)OCNc1cccc(C(N)=O)c1, CC(=O)OCNc1[c]c(C(N)=O)ccc1 + [H], 462.0
nitro: NC(=O)c1cccc(NC[N+](=O)[O-])c1, NC(=O)c1[c]c(NC[N+](=O)[O-])ccc1 + [H], 464.3
cyano: N#CCNc1cccc(C(N)=O)c1, N#CCNc1[c]c(C(N)=O)ccc1 + [H], 464.5
ethynyl: C#CCNc1cccc(C(N)=O)c1, C#CCNc1[c]c(C(N)=O)ccc1 + [H], 464.6
mercapto: NC(=O)c1cccc(NCS)c1, NC(=O)c1[c]c(NCS)ccc1 + [H], 465.1
bromo: NC(=O)c1cccc(NCBr)c1, NC(=O)c1[c]c(NCBr)ccc1 + [H], 465.2
tert-butyl: CC(C)(C)CNc1cccc(C(N)=O)c1, CC(C)(C)CNc1[c]c(C(N)=O)ccc1 + [H], 465.6
benzyl: NC(=O)c1cccc(NCCc2ccccc2)c1, NC(=O)c1[c]c(NCCc2ccccc2)ccc1 + [H], 465.6
amino: NCNc1cccc(C(N)=O)c1, NCNc1[c]c(C(N)=O)ccc1 + [H], 465.6
chloro: NC(=O)c1cccc(NCCl)c1, NC(=O)c1[c]c(NCCl)ccc1 + [H], 465.6
trifluoromethyl: NC(=O)c1cccc(NCC(F)(F)F)c1, NC(=O)c1[c]c(NCC(F)(F)F)ccc1 + [H], 466.2
vinyl: C=CCNc1cccc(C(N)=O)c1, C=CCNc1[c]c(C(N)=O)ccc1 + [H], 466.4
cyclopropyl: NC(=O)c1cccc(NCC2CC2)c1, NC(=O)c1[c]c(NCC2CC2)ccc1 + [H], 466.4
methoxy: COCNc1cccc(C(N)=O)c1, COCNc1[c]c(C(N)=O)ccc1 + [H], 466.6
dimethylamino: CN(C)CNc1cccc(C(N)=O)c1, CN(C)CNc1[c]c(C(N)=O)ccc1 + [H], 466.7
isopropyl: CC(C)CNc1cccc(C(N)=O)c1, CC(C)CNc1[c]c(C(N)=O)ccc1 + [H], 466.7
hydroxymethyl: NC(=O)c1cccc(NCCO)c1, NC(=O)c1[c]c(NCCO)ccc1 + [H], 466.8
ethyl: CCCNc1cccc(C(N)=O)c1, CCCNc1[c]c(C(N)=O)ccc1 + [H], 467.0
methyl: CCNc1cccc(C(N)=O)c1, CCNc1[c]c(C(N)=O)ccc1 + [H], 467.1
fluoro: NC(=O)c1cccc(NCF)c1, NC(=O)c1[c]c(NCF)ccc1 + [H], 467.2
aminomethyl: NCCNc1cccc(C(N)=O)c1, NCCNc1[c]c(C(N)=O)ccc1 + [H], 467.3
H: CNc1cccc(C(N)=O)c1, CNc1[c]c(C(N)=O)ccc1 + [H], 467.6
phenyl: NC(=O)c1cccc(NCc2ccccc2)c1, NC(=O)c1[c]c(NCc2ccccc2)ccc1 + [H], 467.8
acetamido: CC(=O)NCNc1cccc(C(N)=O)c1, CC(=O)NCNc1[c]c(C(N)=O)ccc1 + [H], 468.7
methoxycarbonyl: COC(=O)CNc1cccc(C(N)=O)c1, COC(=O)CNc1[c]c(C(N)=O)ccc1 + [H], 468.7
acetyl: CC(=O)CNc1cccc(C(N)=O)c1, CC(=O)CNc1[c]c(C(N)=O)ccc1 + [H], 469.9
formyl: NC(=O)c1cccc(NCC=O)c1, NC(=O)c1[c]c(NCC=O)ccc1 + [H], 469.9
methylsulfonyl: CS(=O)(=O)CNc1cccc(C(N)=O)c1, CS(=O)(=O)CNc1[c]c(C(N)=O)ccc1 + [H], 470.2
carboxy: NC(=O)c1cccc(NCC(=O)O)c1, NC(=O)c1[c]c(NCC(=O)O)ccc1 + [H], 471.3
hydroxy: NC(=O)c1cccc(NCO)c1, NC(=O)c1[c]c(NCO)ccc1 + [H], 472.0

H: CC(=O)NC[N+](=O)[O-], CC([NH])=O + [CH2][N+](=O)[O-], 405.0
methyl: CCC(=O)NC[N+](=O)[O-], CCC([NH])=O + [CH2][N+](=O)[O-], 405.3
hydroxy: O=C(CO)NC[N+](=O)[O-], [NH]C(=O)CO + [CH2][N+](=O)[O-], 406.4
ethyl: CCCC(=O)NC[N+](=O)[O-], CCCC([NH])=O + [CH2][N+](=O)[O-], 407.0
isopropyl: CC(C)CC(=O)NC[N+](=O)[O-], CC(C)CC([NH])=O + [CH2][N+](=O)[O-], 408.1
acetoxy: CC(=O)OCC(=O)NC[N+](=O)[O-], CC(=O)OCC([NH])=O + [CH2][N+](=O)[O-], 408.3
tert-butyl: CC(C)(C)CC(=O)NC[N+](=O)[O-], CC(C)(C)CC([NH])=O + [CH2][N+](=O)[O-], 408.5
trifluoromethyl: O=C(CC(F)(F)F)NC[N+](=O)[O-], [NH]C(=O)CC(F)(F)F + [CH2][N+](=O)[O-], 409.3
benzyl: O=C(CCc1ccccc1)NC[N+](=O)[O-], [NH]C(=O)CCc1ccccc1 + [CH2][N+](=O)[O-], 410.3
hydroxymethyl: O=C(CCO)NC[N+](=O)[O-], [NH]C(=O)CCO + [CH2][N+](=O)[O-], 410.4
cyclopropyl: O=C(CC1CC1)NC[N+](=O)[O-], [NH]C(=O)CC1CC1 + [CH2][N+](=O)[O-], 410.6
bromo: O=C(CBr)NC[N+](=O)[O-], [NH]C(=O)CBr + [CH2][N+](=O)[O-], 410.7
phenyl: O=C(Cc1ccccc1)NC[N+](=O)[O-], [NH]C(=O)Cc1ccccc1 + [CH2][N+](=O)[O-], 412.2
mercapto: O=C(CS)NC[N+](=O)[O-], [NH]C(=O)CS + [CH2][N+](=O)[O-], 412.6
vinyl: C=CCC(=O)NC[N+](=O)[O-], C=CCC([NH])=O + [CH2][N+](=O)[O-], 412.8
nitro: O=C(C[N+](=O)[O-])NC[N+](=O)[O-], [NH]C(=O)C[N+](=O)[O-] + [CH2][N+](=O)[O-], 412.9
cyano: N#CCC(=O)NC[N+](=O)[O-], N#CCC([NH])=O + [CH2][N+](=O)[O-], 413.5
chloro: O=C(CCl)NC[N+](=O)[O-], [NH]C(=O)CCl + [CH2][N+](=O)[O-], 413.9
formyl: O=CCC(=O)NC[N+](=O)[O-], [NH]C(=O)CC=O + [CH2][N+](=O)[O-], 414.2
amino: NCC(=O)NC[N+](=O)[O-], [NH]C(=O)CN + [CH2][N+](=O)[O-], 414.6
ethynyl: C#CCC(=O)NC[N+](=O)[O-], C#CCC([NH])=O + [CH2][N+](=O)[O-], 414.8
carboxy: O=C(O)CC(=O)NC[N+](=O)[O-], [NH]C(=O)CC(=O)O + [CH2][N+](=O)[O-], 415.7
methylthio: CSCC(=O)NC[N+](=O)[O-], CSCC([NH])=O + [CH2][N+](=O)[O-], 415.9
acetyl: CC(=O)CC(=O)NC[N+](=O)[O-], CC(=O)CC([NH])=O + [CH2][N+](=O)[O-], 416.3
carbamoyl: NC(=O)CC(=O)NC[N+](=O)[O-], [NH]C(=O)CC(N)=O + [CH2][N+](=O)[O-], 416.8
methoxycarbonyl: COC(=O)CC(=O)NC[N+](=O)[O-], COC(=O)CC([NH])=O + [CH2][N+](=O)[O-], 417.4
aminomethyl: NCCC(=O)NC[N+](=O)[O-], [NH]C(=O)CCN + [CH2][N+](=O)[O-], 417.6
methylperoxy: COOCC(=O)NC[N+](=O)[O-], COOCC([NH])=O + [CH2][N+](=O)[O-], 419.0
fluoro: O=C(CF)NC[N+](=O)[O-], [NH]C(=O)CF + [CH2][N+](=O)[O-], 419.1
dimethoxyphosphoryloxy: COP(=O)(OC)OCC(=O)NC[N+](=O)[O-], COP(=O)(OC)OCC([NH])=O + [CH2][N+](=O)[O-], 419.3
methoxy: COCC(=O)NC[N+](=O)[O-], COCC([NH])=O + [CH2][N+](=O)[O-], 419.8
acetamido: CC(=O)NCC(=O)NC[N+](=O)[O-], CC(=O)NCC([NH])=O + [CH2][N+](=O)[O-], 421.3
dimethoxyphosphoryl: COP(=O)(CC(=O)NC[N+](=O)[O-])OC, COP(=O)(CC([NH])=O)OC + [CH2][N+](=O)[O-], 421.5
methylsulfonyl: CS(=O)(=O)CC(=O)NC[N+](=O)[O-], CS(=O)(=O)CC([NH])=O + [CH2][N+](=O)[O-], 421.9
dimethylphosphoryl: CP(C)(=O)CC(=O)NC[N+](=O)[O-], CP(C)(=O)CC([NH])=O + [CH2][N+](=O)[O-], 423.4
dimethylamino: CN(C)CC(=O)NC[N+](=O)[O-], CN(C)CC([NH])=O + [CH2][N+](=O)[O-], 426.4